Computed conformers (gas phase, atoms numbered as in the SMILES, hydrogens last, ±0.004 eV)

CC(=O)C/C=C\C=N:

{"conformer": "1", "shape": "C1-C2-C4-C5 72°; C2-C4-C5-C6 78°; C5-C6-C7-N8 180°", "delta_e_ev": 0.000}
{"conformer": "2", "shape": "C1-C2-C4-C5 -84°; C2-C4-C5-C6 112°; C5-C6-C7-N8 -179°", "delta_e_ev": 0.004}
{"conformer": "3", "shape": "C1-C2-C4-C5 -169°; C2-C4-C5-C6 145°; C5-C6-C7-N8 180°", "delta_e_ev": 0.008}
{"conformer": "4", "shape": "C1-C2-C4-C5 85°; C2-C4-C5-C6 -108°; C5-C6-C7-N8 21°", "delta_e_ev": 0.024}

CC(=O)C/C=C/C=N/C#N:

{"conformer": "1", "shape": "C1-C2-C4-C5 167°; C2-C4-C5-C6 -132°; C5-C6-C7-N8 180°", "delta_e_ev": 0.000}
{"conformer": "2", "shape": "C1-C2-C4-C5 -87°; C2-C4-C5-C6 -14°; C5-C6-C7-N8 -180°", "delta_e_ev": 0.078}

CC(=O)C/C=C\C=N/C#N:

{"conformer": "1", "shape": "C1-C2-C4-C5 81°; C2-C4-C5-C6 78°; C5-C6-C7-N8 179°", "delta_e_ev": 0.000}
{"conformer": "2", "shape": "C1-C2-C4-C5 -153°; C2-C4-C5-C6 -72°; C5-C6-C7-N8 -178°", "delta_e_ev": 0.002}
{"conformer": "3", "shape": "C1-C2-C4-C5 -95°; C2-C4-C5-C6 115°; C5-C6-C7-N8 -179°", "delta_e_ev": 0.009}
{"conformer": "4", "shape": "C1-C2-C4-C5 -160°; C2-C4-C5-C6 130°; C5-C6-C7-N8 -50°", "delta_e_ev": 0.063}

CC(=O)C/C=C\C=N\C#N:

{"conformer": "1", "shape": "C1-C2-C4-C5 167°; C2-C4-C5-C6 -141°; C5-C6-C7-N8 -180°", "delta_e_ev": 0.000}
{"conformer": "2", "shape": "C1-C2-C4-C5 154°; C2-C4-C5-C6 70°; C5-C6-C7-N8 -180°", "delta_e_ev": 0.013}
{"conformer": "3", "shape": "C1-C2-C4-C5 83°; C2-C4-C5-C6 79°; C5-C6-C7-N8 179°", "delta_e_ev": 0.022}
{"conformer": "4", "shape": "C1-C2-C4-C5 -96°; C2-C4-C5-C6 115°; C5-C6-C7-N8 -179°", "delta_e_ev": 0.024}
{"conformer": "5", "shape": "C1-C2-C4-C5 -163°; C2-C4-C5-C6 71°; C5-C6-C7-N8 -3°", "delta_e_ev": 0.031}